Vibrations, calculated (gas phase, harmonic):

C[C@H](O)/C=C/C(C)(C)C, C8H16O:

Harmonic vibrations (cm^-1): 40, 88, 128, 142, 236, 238, 264, 284, 302, 322, 333, 340, 373, 393, 416, 511, 520, 557, 774, 859, 893, 943, 947, 958, 962, 972, 1004, 1049, 1051, 1074, 1118, 1172, 1233, 1245, 1282, 1293, 1314, 1331, 1376, 1397, 1398, 1404, 1426, 1433, 1486, 1491, 1493, 1494, 1504, 1510, 1511, 1526, 1715, 3004, 3024, 3026, 3032, 3045, 3100, 3102, 3106, 3107, 3108, 3111, 3112, 3127, 3134, 3155, 3834
Zero-point energy: 141.9 kcal/mol
Entropy at 298.15 K (vibrations below 60 cm^-1 counted as 60): 429.8 J/(mol K)
Rotational constants (GHz): 2.992, 0.733, 0.694

CC(C)(C)/C=C/C(=O)Cc1ccc(Cl)cc1, C14H17ClO:

Harmonic vibrations (cm^-1): 16, 25, 37, 75, 90, 111, 149, 160, 227, 233, 252, 282, 303, 304, 328, 341, 352, 380, 392, 416, 438, 463, 500, 519, 567, 628, 642, 703, 739, 779, 814, 840, 847, 858, 908, 943, 949, 956, 964, 964, 977, 989, 1012, 1036, 1050, 1057, 1120, 1120, 1158, 1199, 1218, 1222, 1244, 1288, 1293, 1304, 1315, 1324, 1344, 1350, 1398, 1404, 1429, 1440, 1482, 1486, 1491, 1494, 1510, 1511, 1526, 1531, 1620, 1646, 1686, 1725, 3026, 3028, 3034, 3061, 3103, 3106, 3110, 3111, 3113, 3115, 3115, 3140, 3172, 3182, 3188, 3211, 3212
Zero-point energy: 172.3 kcal/mol
Entropy at 298.15 K (vibrations below 60 cm^-1 counted as 60): 540.9 J/(mol K)
Rotational constants (GHz): 0.646, 0.253, 0.207